Conformers (calculated, gas phase, atoms numbered as in the SMILES, hydrogens last, machine-learned potential, ±0.1 kcal/mol):

**CC(=O)N/C=C\OCC#N**

conformer: shape, relative energy (kcal/mol)
- 1: C1-C2-N4-C5 -179°; C2-N4-C5-C6 180°; C5-C6-O7-C8 141°; C6-O7-C8-C9 -72°, 0.00
- 2: C1-C2-N4-C5 177°; C2-N4-C5-C6 -180°; C5-C6-O7-C8 -166°; C6-O7-C8-C9 -67°, 0.14
- 3: C1-C2-N4-C5 -179°; C2-N4-C5-C6 179°; C5-C6-O7-C8 -169°; C6-O7-C8-C9 -68°, 0.16
- 4: C1-C2-N4-C5 180°; C2-N4-C5-C6 180°; C5-C6-O7-C8 161°; C6-O7-C8-C9 180°, 0.70
- 5: C1-C2-N4-C5 179°; C2-N4-C5-C6 -179°; C5-C6-O7-C8 152°; C6-O7-C8-C9 177°, 0.74

**CC(=O)N/C=C\OCC(F)F**

- 1: C1-C2-N4-C5 178°; C2-N4-C5-C6 -179°; C5-C6-O7-C8 144°; C6-O7-C8-C9 -78°; O7-C8-C9-F10 -64°, 0.00
- 2: C1-C2-N4-C5 -178°; C2-N4-C5-C6 179°; C5-C6-O7-C8 142°; C6-O7-C8-C9 -77°; O7-C8-C9-F10 -64°, 0.01
- 3: C1-C2-N4-C5 -178°; C2-N4-C5-C6 -179°; C5-C6-O7-C8 -152°; C6-O7-C8-C9 -175°; O7-C8-C9-F10 -67°, 0.23
- 4: C1-C2-N4-C5 -179°; C2-N4-C5-C6 179°; C5-C6-O7-C8 -168°; C6-O7-C8-C9 -86°; O7-C8-C9-F10 -173°, 0.41
- 5: C1-C2-N4-C5 179°; C2-N4-C5-C6 179°; C5-C6-O7-C8 157°; C6-O7-C8-C9 -86°; O7-C8-C9-F10 62°, 1.39

**CC(=O)N/C=C/OCCCO**

- 1: C1-C2-N4-C5 178°; C2-N4-C5-C6 -179°; C5-C6-O7-C8 1°; C6-O7-C8-C9 -180°; O7-C8-C9-C10 61°, 0.00
- 2: C1-C2-N4-C5 -178°; C2-N4-C5-C6 178°; C5-C6-O7-C8 1°; C6-O7-C8-C9 178°; O7-C8-C9-C10 -65°, 0.81
- 3: C1-C2-N4-C5 179°; C2-N4-C5-C6 -2°; C5-C6-O7-C8 -155°; C6-O7-C8-C9 -174°; O7-C8-C9-C10 59°, 1.36
- 4: C1-C2-N4-C5 179°; C2-N4-C5-C6 -179°; C5-C6-O7-C8 1°; C6-O7-C8-C9 180°; O7-C8-C9-C10 -64°, 1.69
- 5: C1-C2-N4-C5 178°; C2-N4-C5-C6 -178°; C5-C6-O7-C8 0°; C6-O7-C8-C9 -180°; O7-C8-C9-C10 -179°, 1.81

**CC(=O)N/C=C\OCCCO**

- 1: C1-C2-N4-C5 178°; C2-N4-C5-C6 -179°; C5-C6-O7-C8 83°; C6-O7-C8-C9 -168°; O7-C8-C9-C10 52°; hydrogen bond N4-H···O11 2.06 Å, 0.00
- 2: C1-C2-N4-C5 -179°; C2-N4-C5-C6 178°; C5-C6-O7-C8 -171°; C6-O7-C8-C9 -178°; O7-C8-C9-C10 -177°, 1.29
- 3: C1-C2-N4-C5 -178°; C2-N4-C5-C6 178°; C5-C6-O7-C8 160°; C6-O7-C8-C9 172°; O7-C8-C9-C10 -60°, 1.31
- 4: C1-C2-N4-C5 -177°; C2-N4-C5-C6 180°; C5-C6-O7-C8 -161°; C6-O7-C8-C9 -176°; O7-C8-C9-C10 -66°, 1.36
- 5: C1-C2-N4-C5 178°; C2-N4-C5-C6 -179°; C5-C6-O7-C8 -170°; C6-O7-C8-C9 -177°; O7-C8-C9-C10 178°, 1.61

**CC(=O)N/C=C/OCN(C)C**

- 1: C1-C2-N4-C5 178°; C2-N4-C5-C6 2°; C5-C6-O7-C8 1°; C6-O7-C8-N9 179°; O7-C8-N9-C10 -64°, 0.00
- 2: C1-C2-N4-C5 179°; C2-N4-C5-C6 178°; C5-C6-O7-C8 141°; C6-O7-C8-N9 172°; O7-C8-N9-C10 -64°, 0.17
- 3: C1-C2-N4-C5 -178°; C2-N4-C5-C6 177°; C5-C6-O7-C8 9°; C6-O7-C8-N9 -75°; O7-C8-N9-C10 168°, 0.32

**CC(=O)N/C=C/OC[N+](=O)[O-]**

- 1: C1-C2-N4-C5 -178°; C2-N4-C5-C6 -177°; C5-C6-O7-C8 -124°; C6-O7-C8-N9 -77°; O7-C8-N9-O10 -175°, 0.00
- 2: C1-C2-N4-C5 176°; C2-N4-C5-C6 177°; C5-C6-O7-C8 124°; C6-O7-C8-N9 77°; O7-C8-N9-O10 -4°, 0.03
- 3: C1-C2-N4-C5 -178°; C2-N4-C5-C6 -5°; C5-C6-O7-C8 -10°; C6-O7-C8-N9 75°; O7-C8-N9-O10 22°, 0.61
- 4: C1-C2-N4-C5 -177°; C2-N4-C5-C6 -2°; C5-C6-O7-C8 142°; C6-O7-C8-N9 -78°; O7-C8-N9-O10 -87°, 1.72
- 5: C1-C2-N4-C5 -178°; C2-N4-C5-C6 179°; C5-C6-O7-C8 0°; C6-O7-C8-N9 -180°; O7-C8-N9-O10 -90°, 3.77